**Tautomers, computed (isolated molecules, 298.15 K, ±0.017 eV)**

| tautomer A | tautomer B | ΔH (A to B) (eV) | ΔG (A to B) (eV) |
| --- | --- | --- | --- |
| C#CCOC(S)=CCF | C#CCOC(=S)CCF | -0.593 | -0.585 |
| C=CCCOC(=C)S | C=CCCOC(C)=S | -0.646 | -0.648 |